Relaxed molecules, computed positions (Å). Atoms in the order of the SMILES, hydrogens last

19
C8H9NO
C -1.292 1.636 0.834
C -0.182 2.002 0.195
O 0.207 3.301 0.022
C 0.827 1.089 -0.437
C 0.499 -0.368 -0.309
C 0.927 -1.113 0.785
C 0.580 -2.456 0.869
N -0.152 -3.094 -0.047
C -0.560 -2.373 -1.094
C -0.265 -1.026 -1.268
H -1.545 0.594 0.937
H -1.960 2.372 1.259
H -0.448 3.876 0.425
H 1.796 1.300 0.018
H 0.912 1.366 -1.490
H 1.523 -0.657 1.563
H 0.908 -3.050 1.713
H -1.151 -2.900 -1.832
H -0.627 -0.500 -2.140

Bonds of each atom but hydrogen, with their lengths:
C1: C2 1.332, H11 1.077, H12 1.081
C2: C1 1.332, O3 1.367, C4 1.500
O3: C2 1.367, H13 0.960
C4: C2 1.500, C5 1.499, H14 1.091, H15 1.092
C5: C4 1.499, C6 1.391, C10 1.392
C6: C5 1.391, C7 1.390, H16 1.081
C7: C6 1.390, N8 1.335, H17 1.083
N8: C7 1.335, C9 1.335
C9: N8 1.335, C10 1.390, H18 1.082
C10: C5 1.392, C9 1.390, H19 1.081

Double bond: C1=C2
Aromatic bonds: C5:C6, C5:C10, C6:C7, C7:N8, N8:C9, C9:C10

SMILES: C=C(O)Cc1ccncc1

---

27
C11H12FNO2
N 2.421 2.506 -3.010
C 3.182 2.239 -1.792
C 2.234 1.920 -0.651
C 1.465 0.638 -0.856
O 1.766 -0.131 -1.784
C 0.401 0.338 0.068
C -0.321 -0.817 -0.048
O -0.061 -1.705 -0.998
C -1.421 -1.203 0.852
C -2.036 -0.273 1.695
C -3.054 -0.658 2.552
C -3.451 -1.984 2.554
F -4.432 -2.362 3.383
C -2.875 -2.929 1.725
C -1.857 -2.529 0.869
H 3.026 2.890 -3.722
H 2.064 1.632 -3.371
H 3.900 1.419 -1.900
H 3.742 3.137 -1.535
H 2.781 1.821 0.291
H 1.519 2.735 -0.521
H 0.193 1.030 0.868
H 0.699 -1.329 -1.518
H -1.734 0.763 1.674
H -3.544 0.048 3.206
H -3.218 -3.952 1.758
H -1.389 -3.245 0.212

Bonds of each atom but hydrogen, with their lengths:
N1: C2 1.461, H16 1.010, H17 1.011
C2: N1 1.461, C3 1.517, H18 1.095, H19 1.089
C3: C2 1.517, C4 1.509, H20 1.094, H21 1.092
C4: C3 1.509, O5 1.242, C6 1.441
O5: C4 1.242
C6: C4 1.441, C7 1.367, H22 1.078
C7: C6 1.367, O8 1.326, C9 1.473
O8: C7 1.326, H23 0.995
C9: C7 1.473, C10 1.398, C15 1.396
C10: C9 1.398, C11 1.385, H24 1.079
C11: C10 1.385, C12 1.384, H25 1.080
C12: C11 1.384, F13 1.339, C14 1.383
F13: C12 1.339
C14: C12 1.383, C15 1.389, H26 1.079
C15: C9 1.396, C14 1.389, H27 1.079

Double bonds: C4=O5, C6=C7
Aromatic bonds: C9:C10, C9:C15, C10:C11, C11:C12, C12:C14, C14:C15

SMILES: NCCC(=O)/C=C(\O)c1ccc(F)cc1

---

18
C5H8BNO3
C 1.176 0.253 1.975
C 0.994 -0.812 1.198
C 1.670 -1.002 -0.133
C 0.616 -0.829 -1.202
O -0.053 -1.750 -1.629
N 0.495 0.477 -1.670
C -0.509 1.217 -1.383
B -1.761 0.819 -0.483
O -2.252 -0.437 -0.403
O -2.354 1.839 0.185
H 0.649 0.358 2.911
H 1.863 1.042 1.697
H 0.294 -1.585 1.493
H 2.076 -2.007 -0.224
H 2.460 -0.266 -0.265
H -0.483 2.216 -1.814
H -1.770 -1.074 -0.946
H -3.114 1.542 0.693

Bonds of each atom but hydrogen, with their lengths:
C1: C2 1.331, H11 1.079, H12 1.082
C2: C1 1.331, C3 1.505, H13 1.084
C3: C2 1.505, C4 1.511, H14 1.088, H15 1.088
C4: C3 1.511, O5 1.216, N6 1.393
O5: C4 1.216
N6: C4 1.393, C7 1.280
C7: N6 1.280, B8 1.592, H16 1.088
B8: C7 1.592, O9 1.351, O10 1.356
O9: B8 1.351, H17 0.966
O10: B8 1.356, H18 0.961

Double bonds: C1=C2, C4=O5, N6=C7

SMILES: C=CCC(=O)/N=C\B(O)O

---

28
C12H14BrN
C -0.083 -3.599 -1.352
C 0.353 -3.078 -0.207
C 0.776 -1.658 -0.074
Br 2.696 -1.639 0.383
C -0.015 -0.910 0.985
C 0.344 0.570 1.122
C -0.461 1.276 2.180
C -1.431 0.745 2.924
C 0.203 1.281 -0.207
C 1.317 1.668 -0.945
C 1.133 2.280 -2.180
N -0.063 2.524 -2.719
C -1.129 2.154 -2.002
C -1.050 1.539 -0.759
H -0.412 -4.627 -1.412
H -0.118 -3.009 -2.258
H 0.394 -3.678 0.695
H 0.730 -1.152 -1.036
H 0.114 -1.410 1.946
H -1.068 -1.002 0.705
H 1.397 0.635 1.411
H -0.206 2.320 2.322
H -1.736 -0.287 2.830
H -1.945 1.343 3.662
H 2.314 1.489 -0.570
H 1.990 2.586 -2.768
H -2.093 2.363 -2.446
H -1.954 1.274 -0.227

Bonds of each atom but hydrogen, with their lengths:
C1: C2 1.331, H15 1.081, H16 1.082
C2: C1 1.331, C3 1.488, H17 1.084
C3: C2 1.488, Br4 1.974, C5 1.519, H18 1.088
Br4: C3 1.974
C5: C3 1.519, C6 1.529, H19 1.091, H20 1.093
C6: C5 1.529, C7 1.505, C9 1.514, H21 1.094
C7: C6 1.505, C8 1.333, H22 1.084
C8: C7 1.333, H23 1.080, H24 1.080
C9: C6 1.514, C10 1.391, C14 1.393
C10: C9 1.391, C11 1.391, H25 1.080
C11: C10 1.391, N12 1.334, H26 1.083
N12: C11 1.334, C13 1.337
C13: N12 1.337, C14 1.389, H27 1.082
C14: C9 1.393, C13 1.389, H28 1.082

Double bonds: C1=C2, C7=C8
Aromatic bonds: C9:C10, C9:C14, C10:C11, C11:N12, N12:C13, C13:C14

SMILES: C=C[C@H](Br)C[C@H](C=C)c1ccncc1